Reaction enthalpies from bond strengths (computed, gas phase, 298.15 K, bond dissociation enthalpies in kJ/mol, machine-learned potential, ±2 kJ/mol):

C(=CC1CO1)C1CC1 + methane (C) → CC=CC1CO1 + cyclopropane (C1CC1)
Broken: C-C in C(=CC1CO1)C1CC1 466, C-H in methane (C) 438
Formed: C-C in CC=CC1CO1 428, C-H in cyclopropane (C1CC1) 455
ΔH = 904 - 883 = 21 kJ/mol

C=C(C)C1CC1C=CCC(C)=O + chloromethane (CCl) → C=C(C)C1CC1C + CC(=O)CC=CCl
Broken: C-C in C=C(C)C1CC1C=CCC(C)=O 468, C-Cl in chloromethane (CCl) 350
Formed: C-C in C=C(C)C1CC1C 413, C-Cl in CC(=O)CC=CCl 402
ΔH = 818 - 815 = 3 kJ/mol